Enthalpies of homolysis (computed, isolated molecules, 298.15 K, from a machine-learned potential, ±0.5 kcal/mol):

C#CC1CCCC(S)O1:

{"bond": "C-H", "radicals_formed": "[C]#CC1CCCC(S)O1 + hydrogen atom ([H])", "enthalpy_of_homolysis_kcal_per_mol": 133.0}
{"bond": "C-C", "radicals_formed": "[C]#C + SC1CCC[CH]O1", "enthalpy_of_homolysis_kcal_per_mol": 120.2}
{"bond": "C-H", "radicals_formed": "C#CC1[CH]CCC(S)O1 + hydrogen atom ([H])", "enthalpy_of_homolysis_kcal_per_mol": 101.1}
{"bond": "C-H", "radicals_formed": "C#CC1C[CH]CC(S)O1 + hydrogen atom ([H])", "enthalpy_of_homolysis_kcal_per_mol": 99.4}
{"bond": "C-H", "radicals_formed": "C#CC1CC[CH]C(S)O1 + hydrogen atom ([H])", "enthalpy_of_homolysis_kcal_per_mol": 98.7}
{"bond": "C-H", "radicals_formed": "C#CC1CCC[C](S)O1 + hydrogen atom ([H])", "enthalpy_of_homolysis_kcal_per_mol": 92.8}
{"bond": "S-H", "radicals_formed": "C#CC1CCCC([S])O1 + hydrogen atom ([H])", "enthalpy_of_homolysis_kcal_per_mol": 87.6}
{"bond": "C-H", "radicals_formed": "C#C[C]1CCCC(S)O1 + hydrogen atom ([H])", "enthalpy_of_homolysis_kcal_per_mol": 86.5}
{"bond": "C-S", "radicals_formed": "C#CC1CCC[CH]O1 + sulfanyl radical ([SH])", "enthalpy_of_homolysis_kcal_per_mol": 72.7}

CCC1CCCCSC1:

{"bond": "C-H", "radicals_formed": "[CH2]CC1CCCCSC1 + hydrogen atom ([H])", "enthalpy_of_homolysis_kcal_per_mol": 100.9}
{"bond": "C-H", "radicals_formed": "C[CH]C1CCCCSC1 + hydrogen atom ([H])", "enthalpy_of_homolysis_kcal_per_mol": 98.9}
{"bond": "C-H", "radicals_formed": "CCC1CC[CH]CSC1 + hydrogen atom ([H])", "enthalpy_of_homolysis_kcal_per_mol": 97.2}
{"bond": "C-H", "radicals_formed": "CCC1C[CH]CCSC1 + hydrogen atom ([H])", "enthalpy_of_homolysis_kcal_per_mol": 96.8}
{"bond": "C-H", "radicals_formed": "CCC1[CH]CCCSC1 + hydrogen atom ([H])", "enthalpy_of_homolysis_kcal_per_mol": 96.6}
{"bond": "C-H", "radicals_formed": "CC[C]1CCCCSC1 + hydrogen atom ([H])", "enthalpy_of_homolysis_kcal_per_mol": 94.6}
{"bond": "C-H", "radicals_formed": "CCC1[CH]SCCCC1 + hydrogen atom ([H])", "enthalpy_of_homolysis_kcal_per_mol": 92.5}
{"bond": "C-H", "radicals_formed": "CCC1CCC[CH]SC1 + hydrogen atom ([H])", "enthalpy_of_homolysis_kcal_per_mol": 92.2}
{"bond": "C-C", "radicals_formed": "methyl radical ([CH3]) + [CH2]C1CCCCSC1", "enthalpy_of_homolysis_kcal_per_mol": 89.7}
{"bond": "C-C", "radicals_formed": "ethyl radical ([CH2]C) + [CH]1CCCCSC1", "enthalpy_of_homolysis_kcal_per_mol": 85.0}

C#CCOC(=O)CC#C:

{"bond": "C-H", "radicals_formed": "[C]#CCOC(=O)CC#C + hydrogen atom ([H])", "enthalpy_of_homolysis_kcal_per_mol": 133.8}
{"bond": "C-H", "radicals_formed": "[C]#CCC(=O)OCC#C + hydrogen atom ([H])", "enthalpy_of_homolysis_kcal_per_mol": 133.8}
{"bond": "C-C", "radicals_formed": "[C]#C + C#CCC(=O)O[CH2]", "enthalpy_of_homolysis_kcal_per_mol": 121.2}
{"bond": "C-C", "radicals_formed": "C#CCOC([CH2])=O + [C]#C", "enthalpy_of_homolysis_kcal_per_mol": 118.5}
{"bond": "C-O", "radicals_formed": "C#CC[O] + C#CC[C]=O", "enthalpy_of_homolysis_kcal_per_mol": 99.7}
{"bond": "C-H", "radicals_formed": "C#C[CH]OC(=O)CC#C + hydrogen atom ([H])", "enthalpy_of_homolysis_kcal_per_mol": 87.7}
{"bond": "C-H", "radicals_formed": "C#C[CH]C(=O)OCC#C + hydrogen atom ([H])", "enthalpy_of_homolysis_kcal_per_mol": 85.9}
{"bond": "C-C", "radicals_formed": "C#CCO[C]=O + C#C[CH2]", "enthalpy_of_homolysis_kcal_per_mol": 80.2}
{"bond": "C-O", "radicals_formed": "C#C[CH2] + C#CCC([O])=O", "enthalpy_of_homolysis_kcal_per_mol": 74.7}

NCc1cc[nH]n1:

{"bond": "C-H", "radicals_formed": "NCc1[c]c[nH]n1 + hydrogen atom ([H])", "enthalpy_of_homolysis_kcal_per_mol": 120.7}
{"bond": "C-H", "radicals_formed": "NCc1c[c][nH]n1 + hydrogen atom ([H])", "enthalpy_of_homolysis_kcal_per_mol": 118.9}
{"bond": "N-H", "radicals_formed": "NCC1=N[N]C=C1 + hydrogen atom ([H])", "enthalpy_of_homolysis_kcal_per_mol": 105.6}
{"bond": "C-C", "radicals_formed": "[CH2]N + [c]1cc[nH]n1", "enthalpy_of_homolysis_kcal_per_mol": 101.1}
{"bond": "N-H", "radicals_formed": "[NH]Cc1cc[nH]n1 + hydrogen atom ([H])", "enthalpy_of_homolysis_kcal_per_mol": 100.1}
{"bond": "C-H", "radicals_formed": "N[CH]c1cc[nH]n1 + hydrogen atom ([H])", "enthalpy_of_homolysis_kcal_per_mol": 81.2}
{"bond": "C-N", "radicals_formed": "amino radical ([NH2]) + [CH2]c1cc[nH]n1", "enthalpy_of_homolysis_kcal_per_mol": 75.3}

COc1cccc(C)c1:

{"bond": "C-H", "radicals_formed": "COc1cc[c]c(C)c1 + hydrogen atom ([H])", "enthalpy_of_homolysis_kcal_per_mol": 113.5}
{"bond": "C-H", "radicals_formed": "COc1[c]ccc(C)c1 + hydrogen atom ([H])", "enthalpy_of_homolysis_kcal_per_mol": 112.8}
{"bond": "C-H", "radicals_formed": "COc1[c]c(C)ccc1 + hydrogen atom ([H])", "enthalpy_of_homolysis_kcal_per_mol": 112.5}
{"bond": "C-H", "radicals_formed": "COc1c[c]cc(C)c1 + hydrogen atom ([H])", "enthalpy_of_homolysis_kcal_per_mol": 112.3}
{"bond": "C-C", "radicals_formed": "COc1c[c]ccc1 + methyl radical ([CH3])", "enthalpy_of_homolysis_kcal_per_mol": 102.9}
{"bond": "C-O", "radicals_formed": "methoxy radical (C[O]) + Cc1c[c]ccc1", "enthalpy_of_homolysis_kcal_per_mol": 101.6}
{"bond": "C-H", "radicals_formed": "[CH2]Oc1cccc(C)c1 + hydrogen atom ([H])", "enthalpy_of_homolysis_kcal_per_mol": 97.5}
{"bond": "C-H", "radicals_formed": "[CH2]c1cccc(OC)c1 + hydrogen atom ([H])", "enthalpy_of_homolysis_kcal_per_mol": 89.4}
{"bond": "C-O", "radicals_formed": "methyl radical ([CH3]) + Cc1cccc([O])c1", "enthalpy_of_homolysis_kcal_per_mol": 64.5}

CC(=O)CCC(C)(N)O:

{"bond": "O-H", "radicals_formed": "CC(=O)CCC(C)(N)[O] + hydrogen atom ([H])", "enthalpy_of_homolysis_kcal_per_mol": 107.5}
{"bond": "C-H", "radicals_formed": "[CH2]C(N)(O)CCC(C)=O + hydrogen atom ([H])", "enthalpy_of_homolysis_kcal_per_mol": 103.0}
{"bond": "N-H", "radicals_formed": "CC(=O)CCC(C)([NH])O + hydrogen atom ([H])", "enthalpy_of_homolysis_kcal_per_mol": 102.8}
{"bond": "C-H", "radicals_formed": "CC(=O)C[CH]C(C)(N)O + hydrogen atom ([H])", "enthalpy_of_homolysis_kcal_per_mol": 99.3}
{"bond": "C-H", "radicals_formed": "[CH2]C(=O)CCC(C)(N)O + hydrogen atom ([H])", "enthalpy_of_homolysis_kcal_per_mol": 96.5}
{"bond": "C-O", "radicals_formed": "C[C](N)CCC(C)=O + hydroxyl radical ([OH])", "enthalpy_of_homolysis_kcal_per_mol": 96.1}
{"bond": "C-H", "radicals_formed": "CC(=O)[CH]CC(C)(N)O + hydrogen atom ([H])", "enthalpy_of_homolysis_kcal_per_mol": 91.7}
{"bond": "C-C", "radicals_formed": "[CH2]CC(C)=O + C[C](N)O", "enthalpy_of_homolysis_kcal_per_mol": 87.8}
{"bond": "C-N", "radicals_formed": "C[C](O)CCC(C)=O + amino radical ([NH2])", "enthalpy_of_homolysis_kcal_per_mol": 87.0}
{"bond": "C-C", "radicals_formed": "[CH2]C(C)=O + [CH2]C(C)(N)O", "enthalpy_of_homolysis_kcal_per_mol": 87.0}
{"bond": "C-C", "radicals_formed": "CC(=O)CC[C](N)O + methyl radical ([CH3])", "enthalpy_of_homolysis_kcal_per_mol": 86.6}
{"bond": "C-C", "radicals_formed": "methyl radical ([CH3]) + CC(N)(O)CC[C]=O", "enthalpy_of_homolysis_kcal_per_mol": 86.1}
{"bond": "C-C", "radicals_formed": "acetyl radical (C[C]=O) + [CH2]CC(C)(N)O", "enthalpy_of_homolysis_kcal_per_mol": 85.7}